Deprotonation enthalpy by substituent (computed, gas phase, 298.15 K, ±0.5 kcal/mol)

substituent      molecule                product                    deprotonation enthalpy (kcal/mol)
methylsulfonyl   CS(=O)(=O)COC(=O)NCS    CS(=O)(=O)COC(=O)[N-]CS    336.4
nitro            O=C(NCS)OC[N+](=O)[O-]  O=C([N-]CS)OC[N+](=O)[O-]  339.1
cyano            N#CCOC(=O)NCS           N#CCOC(=O)[N-]CS           340.7
bromo            O=C(NCS)OCBr            O=C([N-]CS)OCBr            342.0
formyl           O=CCOC(=O)NCS           O=CCOC(=O)[N-]CS           343.2
chloro           O=C(NCS)OCCl            O=C([N-]CS)OCCl            343.4
acetamido        CC(=O)NCOC(=O)NCS       CC(=O)NCOC(=O)[N-]CS       344.2
mercapto         O=C(NCS)OCS             O=C([N-]CS)OCS             345.9
methoxycarbonyl  COC(=O)COC(=O)NCS       COC(=O)COC(=O)[N-]CS       347.4
methoxy          COCOC(=O)NCS            COCOC(=O)[N-]CS            348.0
carboxy          O=C(O)COC(=O)NCS        O=C(O)COC(=O)[N-]CS        348.0
aminomethyl      NCCOC(=O)NCS            NCCOC(=O)[N-]CS            348.6
phenyl           O=C(NCS)OCc1ccccc1      O=C([N-]CS)OCc1ccccc1      349.6
benzyl           O=C(NCS)OCCc1ccccc1     O=C([N-]CS)OCCc1ccccc1     350.1
tert-butyl       CC(C)(C)COC(=O)NCS      CC(C)(C)COC(=O)[N-]CS      350.8
dimethylamino    CN(C)COC(=O)NCS         CN(C)COC(=O)[N-]CS         351.2
isopropyl        CC(C)COC(=O)NCS         CC(C)COC(=O)[N-]CS         351.2
ethyl            CCCOC(=O)NCS            CCCOC(=O)[N-]CS            352.1
methyl           CCOC(=O)NCS             CCOC(=O)[N-]CS             352.4
H                COC(=O)NCS              COC(=O)[N-]CS              352.6

substituent      molecule                              product                               deprotonation enthalpy (kcal/mol)
nitro            NC(=O)c1nc2ccc([N+](=O)[O-])cc2[nH]1  NC(=O)c1nc2ccc([N+](=O)[O-])cc2[n-]1  324.8
cyano            N#Cc1ccc2nc(C(N)=O)[nH]c2c1           N#Cc1ccc2nc(C(N)=O)[n-]c2c1           326.0
formyl           NC(=O)c1nc2ccc(C=O)cc2[nH]1           NC(=O)c1nc2ccc(C=O)cc2[n-]1           328.4
trifluoromethyl  NC(=O)c1nc2ccc(C(F)(F)F)cc2[nH]1      NC(=O)c1nc2ccc(C(F)(F)F)cc2[n-]1      329.3
acetyl           CC(=O)c1ccc2nc(C(N)=O)[nH]c2c1        CC(=O)c1ccc2nc(C(N)=O)[n-]c2c1        330.3
carboxy          NC(=O)c1nc2ccc(C(=O)O)cc2[nH]1        NC(=O)c1nc2ccc(C(=O)O)cc2[n-]1        330.3
carbamoyl        NC(=O)c1ccc2nc(C(N)=O)[nH]c2c1        NC(=O)c1ccc2nc(C(N)=O)[n-]c2c1        331.3
acetamido        CC(=O)Nc1ccc2nc(C(N)=O)[nH]c2c1       CC(=O)Nc1ccc2nc(C(N)=O)[n-]c2c1       333.4
acetoxy          CC(=O)Oc1ccc2nc(C(N)=O)[nH]c2c1       CC(=O)Oc1ccc2nc(C(N)=O)[n-]c2c1       333.4
methylthio       CSc1ccc2nc(C(N)=O)[nH]c2c1            CSc1ccc2nc(C(N)=O)[n-]c2c1            333.9
hydroxymethyl    NC(=O)c1nc2ccc(CO)cc2[nH]1            NC(=O)c1nc2ccc(CO)cc2[n-]1            334.5
fluoro           NC(=O)c1nc2ccc(F)cc2[nH]1             NC(=O)c1nc2ccc(F)cc2[n-]1             334.6
phenyl           NC(=O)c1nc2ccc(-c3ccccc3)cc2[nH]1     NC(=O)c1nc2ccc(-c3ccccc3)cc2[n-]1     335.2
vinyl            C=Cc1ccc2nc(C(N)=O)[nH]c2c1           C=Cc1ccc2nc(C(N)=O)[n-]c2c1           335.4
hydroxy          NC(=O)c1nc2ccc(O)cc2[nH]1             NC(=O)c1nc2ccc(O)cc2[n-]1             337.8
H                NC(=O)c1nc2ccccc2[nH]1                NC(=O)c1nc2ccccc2[n-]1                338.0
tert-butyl       CC(C)(C)c1ccc2nc(C(N)=O)[nH]c2c1      CC(C)(C)c1ccc2nc(C(N)=O)[n-]c2c1      338.3
cyclopropyl      NC(=O)c1nc2ccc(C3CC3)cc2[nH]1         NC(=O)c1nc2ccc(C3CC3)cc2[n-]1         338.5
dimethylamino    CN(C)c1ccc2nc(C(N)=O)[nH]c2c1         CN(C)c1ccc2nc(C(N)=O)[n-]c2c1         339.2
amino            NC(=O)c1nc2ccc(N)cc2[nH]1             NC(=O)c1nc2ccc(N)cc2[n-]1             340.5